## Isomers, computed (gas phase, 298.15 K)

### C7H13NO2 (±1.9 kJ/mol)

isomer	relative enthalpy (kJ/mol)
NC(=O)C[C@@H](CO)C1CC1	0.0
CCC/C=N/CC(=O)OC	12.7
CC(=O)C[C@@H](O)/C=C/CN	40.0
COCNC(=O)CC1CC1	62.1

### C9H19BN2O2S (±1 kJ/mol)

isomer	relative enthalpy (kJ/mol)
OB(O)[C@@H]1CC[C@H](N[C@H]2CCCN2)CS1	0.0
OB(O)[C@@H]1CC[C@@H](N[C@H]2CCCN2)CS1	1.0
OB(O)[C@@H]1CC[C@H](N[C@@H]2CCCN2)CS1	15.0
OB(O)[C@@H]1CC[C@@H](N[C@@H]2CCCN2)CS1	16.8

### C9H11BN2O5S (±1.2 kJ/mol)

isomer	relative enthalpy (kJ/mol)
C#C[C@@H]1C[C@H](Oc2nc(O)no2)[C@H](B(O)O)CS1	0.0
C#C[C@@H]1C[C@H](Oc2nc(O)no2)[C@@H](B(O)O)CS1	4.5
C#C[C@@H]1C[C@@H](Oc2nc(O)no2)[C@H](B(O)O)CS1	6.5
C#C[C@@H]1C[C@@H](Oc2nc(O)no2)[C@@H](B(O)O)CS1	12.1

### C7H7F (±0.8 kJ/mol)

isomer	relative enthalpy (kJ/mol)
C#C/C=C\[C@@H]1C[C@@H]1F	0.0
C#C/C=C/[C@@H]1C[C@@H]1F	3.1
C#C/C=C/[C@@H]1C[C@H]1F	3.8
C#C/C=C\[C@@H]1C[C@H]1F	6.0

### C14H18FN (±1.1 kJ/mol)

isomer	relative enthalpy (kJ/mol)
CN(/C=C/C1CCC1)Cc1ccc(F)cc1	0.0
CN(/C=C\C1CCC1)Cc1ccc(F)cc1	15.8

### C6H11NO2 (±0.8 kJ/mol)

isomer	relative enthalpy (kJ/mol)
C[C@@H]1CO[C@@H](C(N)=O)C1	0.0
C[C@@H]1CO[C@H](C(N)=O)C1	1.7